Calculated electron affinities of radicals (isolated molecules, 298.15 K, ±2 kJ/mol)

radical	anion	electron affinity (kJ/mol)
CN([CH]C#N)C(=O)CC(=O)O	CN([CH-]C#N)C(=O)CC(=O)O	214.0
O=CC=CC=C[CH]C(=O)O	O=CC=CC=C[CH-]C(=O)O	256.3
CN(CC#N)C(=O)[CH]C(=O)O	CN(CC#N)C(=O)[CH-]C(=O)O	321.3
[O]C(=O)CC=CC=CC=O	O=CC=CC=CCC(=O)[O-]	379.0
CN(CC#N)C(=O)CC([O])=O	CN(CC#N)C(=O)CC(=O)[O-]	402.1